Bond lengths and angles (calculated, isolated molecules, atoms numbered as in the SMILES, hydrogens last)

**CC(=O)N/C=N/CCCl**

bond: length (Å)
C1-C2: 1.505
C2=O3: 1.212
C2-N4: 1.379
N4-C5: 1.382
C5=N6: 1.267
N6-C7: 1.446
C7-C8: 1.514
C8-Cl9: 1.786

angle: value (degrees)
C1-C2-O3: 123.3
C1-C2-N4: 114.5
O3-C2-N4: 122.1
C2-N4-C5: 123.1
N4-C5-N6: 120.1
C5-N6-C7: 116.2
N6-C7-C8: 110.4
C7-C8-Cl9: 111.0

**CC(=O)N/C=N/CN**

bond: length (Å)
C1-C2: 1.506
C2=O3: 1.212
C2-N4: 1.378
N4-C5: 1.385
C5=N6: 1.267
N6-C7: 1.460
C7-N8: 1.444

angle: value (degrees)
C1-C2-O3: 123.2
C1-C2-N4: 114.6
O3-C2-N4: 122.1
C2-N4-C5: 123.1
N4-C5-N6: 120.3
C5-N6-C7: 116.0
N6-C7-N8: 113.3